Isomers, calculated (isolated molecules, 298.15 K)

C8H6N2O2 (±0.02 eV):

isomer: enthalpy above the lowest of these (eV)
- C#Cc1cnc(C(=O)OC)cn1: 1.968
- O=Cc1cc(-c2ccco2)n[nH]1: 1.147
- O=[N+]([O-])c1cc2ccccc2[nH]1: 2.389
- C#Cc1cc(CO)nc(C=O)n1: 2.262
- CC(=O)Oc1cccc(C#N)n1: 0.000
- N#Cc1ccc(CON=O)cc1: 2.779

C4H10N2O2 (±0.008 eV):

- COC/C(CN)=N\O: 0.020
- COC/C(CN)=N/O: 0.000

C12H19N3 (±0.011 eV):

- c1cc(C[C@H]2CNC[C@@H]3CCC[C@H]32)[nH]n1: 0.043
- c1cc(C[C@H]2CNC[C@H]3CCC[C@H]32)[nH]n1: 0.083
- c1cc(C[C@H]2CNC[C@@H]3CCC[C@@H]32)[nH]n1: 0.000
- c1cc(C[C@H]2CNC[C@H]3CCC[C@@H]32)[nH]n1: 0.073

C8H9F3O (±0.01 eV):

- C#CC[C@H]1CC[C@H]1OC(F)(F)F: 0.060
- C#CC[C@H]1CC[C@@H]1OC(F)(F)F: 0.000

C14H17F (±0.011 eV):

- C=C[C@H](CF)C[C@H](C=C)c1ccccc1: 0.023
- C=C[C@H](CF)C[C@@H](C=C)c1ccccc1: 0.000

C12H24N2OSi (±0.011 eV):

- CC(=O)N[C@]12CCC[C@@H]1CCN2[Si](C)(C)C: 0.467
- CC(=O)N[C@]12CCC[C@H]1CCN2[Si](C)(C)C: 0.000

C7H7N (±0.016 eV):

- C=C(C)C#CCC#N: 0.000
- C#CCC(=N)CC#C: 1.365
- C=CCC#CCC#N: 0.204
- N#CC#CCC1CC1: 0.376
- C#CC(=N)CC#CC: 1.270

C7H13NO2S (±0.009 eV):

- O/N=C/[C@H]1CCSC[C@H](O)C1: 0.017
- O/N=C/[C@H]1CCSC[C@@H](O)C1: 0.001
- O/N=C\[C@H]1CCSC[C@H](O)C1: 0.000
- O/N=C\[C@H]1CCSC[C@@H](O)C1: 0.045